## Conformers (calculated, gas phase, atoms numbered as in the SMILES, hydrogens last, ±0.1 kcal/mol)

### N#Cc1ccc([C@H](N)CC=O)cc1

conformer	shape	energy above the lowest (kcal/mol)
1	C5-C6-C7-N8 36°; C6-C7-N8-H17 56°; C6-C7-C9-C10 -174°; C7-C9-C10-O11 1°	0.00
2	C5-C6-C7-N8 41°; C6-C7-N8-H17 59°; C6-C7-C9-C10 -71°; C7-C9-C10-O11 -11°	1.55
3	C5-C6-C7-N8 52°; C6-C7-N8-H17 -63°; C6-C7-C9-C10 -68°; C7-C9-C10-O11 -10°	2.36
4	C5-C6-C7-N8 -139°; C6-C7-N8-H17 -179°; C6-C7-C9-C10 -58°; C7-C9-C10-O11 -101°	2.71
5	C5-C6-C7-N8 51°; C6-C7-N8-H17 -69°; C6-C7-C9-C10 -179°; C7-C9-C10-O11 -135°	2.89

### N#Cc1ccc([C@H](N)CCC(=O)O)cc1

conformer	shape	energy above the lowest (kcal/mol)
1	C5-C6-C7-N8 -144°; C6-C7-N8-H19 166°; C6-C7-C9-C10 174°; C7-C9-C10-C11 53°; C9-C10-C11-O12 -92°	0.00
2	C5-C6-C7-N8 -133°; C6-C7-N8-H19 60°; C6-C7-C9-C10 -170°; C7-C9-C10-C11 72°; C9-C10-C11-O12 3°	0.16
3	C5-C6-C7-N8 25°; C6-C7-N8-H19 179°; C6-C7-C9-C10 60°; C7-C9-C10-C11 174°; C9-C10-C11-O12 -3°	0.25
4	C5-C6-C7-N8 47°; C6-C7-N8-H19 -178°; C6-C7-C9-C10 -61°; C7-C9-C10-C11 -177°; C9-C10-C11-O12 2°	0.38
5	C5-C6-C7-N8 -152°; C6-C7-N8-H19 60°; C6-C7-C9-C10 59°; C7-C9-C10-C11 66°; C9-C10-C11-O12 -133°	0.46

### N#Cc1ccc([C@H](N)C[N+](=O)[O-])cc1

conformer	shape	energy above the lowest (kcal/mol)
1	C5-C6-C7-N8 -151°; C6-C7-N8-H18 70°; C6-C7-C9-N10 -165°; C7-C9-N10-O11 101°; hydrogen bond N8-H···O12 2.25 Å	0.00
2	C5-C6-C7-N8 -145°; C6-C7-N8-H18 55°; C6-C7-C9-N10 -61°; C7-C9-N10-O11 -60°	0.50
3	C5-C6-C7-N8 -144°; C6-C7-N8-H18 -72°; C6-C7-C9-N10 54°; C7-C9-N10-O11 -117°; hydrogen bond N8-H···O12 2.22 Å	0.92
4	C5-C6-C7-N8 -168°; C6-C7-N8-H18 162°; C6-C7-C9-N10 -178°; C7-C9-N10-O11 -113°	1.10
5	C5-C6-C7-N8 15°; C6-C7-N8-H18 161°; C6-C7-C9-N10 54°; C7-C9-N10-O11 -116°; hydrogen bond N8-H···O12 2.23 Å	2.00

### N#Cc1ccc([C@H](N)Cc2ccccc2)cc1

conformer	shape	energy above the lowest (kcal/mol)
1	C5-C6-C7-N8 36°; C6-C7-N8-H21 -177°; C6-C7-C9-C10 -176°; C7-C9-C10-C11 -102°	0.00
2	C5-C6-C7-N8 -146°; C6-C7-N8-H21 -180°; C6-C7-C9-C10 -62°; C7-C9-C10-C11 -81°	0.08
3	C5-C6-C7-N8 30°; C6-C7-N8-H21 52°; C6-C7-C9-C10 65°; C7-C9-C10-C11 89°	0.73
4	C5-C6-C7-N8 -147°; C6-C7-N8-H21 176°; C6-C7-C9-C10 55°; C7-C9-C10-C11 -95°	1.30

### N#Cc1ccc([C@H](N)Cc2ccncc2)cc1

conformer	shape	energy above the lowest (kcal/mol)
1	C5-C6-C7-N8 39°; C6-C7-N8-H21 180°; C6-C7-C9-C10 -177°; C7-C9-C10-C11 -98°	0.00
2	C5-C6-C7-N8 -143°; C6-C7-N8-H21 180°; C6-C7-C9-C10 -62°; C7-C9-C10-C11 -84°	0.05
3	C5-C6-C7-N8 27°; C6-C7-N8-H21 54°; C6-C7-C9-C10 66°; C7-C9-C10-C11 -88°	0.75
4	C5-C6-C7-N8 -152°; C6-C7-N8-H21 175°; C6-C7-C9-C10 53°; C7-C9-C10-C11 -96°	1.01

### N#Cc1ccc(C[C@H](N)C(F)(F)F)cc1

conformer	shape	energy above the lowest (kcal/mol)
1	C5-C6-C7-C8 -90°; C6-C7-C8-N9 -71°; C7-C8-N9-H21 173°; C7-C8-C10-F11 60°	0.00
2	C5-C6-C7-C8 -84°; C6-C7-C8-N9 56°; C7-C8-N9-H21 173°; C7-C8-C10-F11 -170°	0.18
3	C5-C6-C7-C8 -108°; C6-C7-C8-N9 -169°; C7-C8-N9-H21 -180°; C7-C8-C10-F11 56°	0.98